## Computed conformers (gas phase, atoms numbered as in the SMILES, hydrogens last, from a machine-learned potential, ±0.4 kJ/mol)

### O=[N+]([O-])/C=C(/O)C1CC1

{"conformer": "1", "shape": "O1-N2-C4-C5 177°; C4-C5-O6-H11 -1°; C4-C5-C7-C8 145°", "relative_energy_kj_per_mol": 0.00}
{"conformer": "2", "shape": "O1-N2-C4-C5 -2°; C4-C5-O6-H11 -170°; C4-C5-C7-C8 -163°", "relative_energy_kj_per_mol": 9.70}

### CS(=O)(=O)CC(=O)/N=C/OC(F)(F)F

{"conformer": "1", "shape": "C1-S2-C5-C6 -74°; S2-C5-C6-O7 81°; C5-C6-N8-C9 108°; N8-C9-O10-C11 -1°; C9-O10-C11-F12 -61°", "relative_energy_kj_per_mol": 0.00}
{"conformer": "2", "shape": "C1-S2-C5-C6 73°; S2-C5-C6-O7 -80°; C5-C6-N8-C9 -105°; N8-C9-O10-C11 -178°; C9-O10-C11-F12 -180°", "relative_energy_kj_per_mol": 1.94}
{"conformer": "3", "shape": "C1-S2-C5-C6 89°; S2-C5-C6-O7 122°; C5-C6-N8-C9 132°; N8-C9-O10-C11 -3°; C9-O10-C11-F12 -178°", "relative_energy_kj_per_mol": 5.19}
{"conformer": "4", "shape": "C1-S2-C5-C6 88°; S2-C5-C6-O7 123°; C5-C6-N8-C9 127°; N8-C9-O10-C11 175°; C9-O10-C11-F12 -61°", "relative_energy_kj_per_mol": 8.73}

### CS(=O)(=O)CC(=O)/N=C\OC(F)(F)F

{"conformer": "1", "shape": "C1-S2-C5-C6 59°; S2-C5-C6-O7 -100°; C5-C6-N8-C9 -109°; N8-C9-O10-C11 171°; C9-O10-C11-F12 64°", "relative_energy_kj_per_mol": 0.00}
{"conformer": "2", "shape": "C1-S2-C5-C6 -67°; S2-C5-C6-O7 72°; C5-C6-N8-C9 -99°; N8-C9-O10-C11 179°; C9-O10-C11-F12 -60°", "relative_energy_kj_per_mol": 9.46}
{"conformer": "3", "shape": "C1-S2-C5-C6 67°; S2-C5-C6-O7 -74°; C5-C6-N8-C9 94°; N8-C9-O10-C11 -178°; C9-O10-C11-F12 -60°", "relative_energy_kj_per_mol": 9.55}

### CCOc1cccc(Sc2n[nH]c3c2CCC3)c1C

{"conformer": "1", "shape": "C1-C2-O3-C4 -179°; C2-O3-C4-C5 -2°; C7-C8-S9-C10 -122°; C8-S9-C10-N11 -151°", "relative_energy_kj_per_mol": 0.00}
{"conformer": "2", "shape": "C1-C2-O3-C4 179°; C2-O3-C4-C5 3°; C7-C8-S9-C10 120°; C8-S9-C10-N11 145°", "relative_energy_kj_per_mol": 0.25}
{"conformer": "3", "shape": "C1-C2-O3-C4 -76°; C2-O3-C4-C5 -7°; C7-C8-S9-C10 -122°; C8-S9-C10-N11 -148°", "relative_energy_kj_per_mol": 5.19}
{"conformer": "4", "shape": "C1-C2-O3-C4 -78°; C2-O3-C4-C5 -5°; C7-C8-S9-C10 -121°; C8-S9-C10-N11 -155°", "relative_energy_kj_per_mol": 5.29}
{"conformer": "5", "shape": "C1-C2-O3-C4 179°; C2-O3-C4-C5 1°; C7-C8-S9-C10 122°; C8-S9-C10-N11 -27°", "relative_energy_kj_per_mol": 8.57}

### CC(C)CC(=O)/C=C\c1ccc(Cl)cc1

{"conformer": "1", "shape": "C1-C2-C4-C5 169°; C2-C4-C5-O6 -15°; C4-C5-C7-C8 -59°; C7-C8-C9-C10 -36°", "relative_energy_kj_per_mol": 0.00}
{"conformer": "2", "shape": "C1-C2-C4-C5 63°; C2-C4-C5-O6 63°; C4-C5-C7-C8 -45°; C7-C8-C9-C10 -38°", "relative_energy_kj_per_mol": 3.17}
{"conformer": "3", "shape": "C1-C2-C4-C5 -173°; C2-C4-C5-O6 65°; C4-C5-C7-C8 -44°; C7-C8-C9-C10 -39°", "relative_energy_kj_per_mol": 3.23}
{"conformer": "4", "shape": "C1-C2-C4-C5 -162°; C2-C4-C5-O6 -10°; C4-C5-C7-C8 -63°; C7-C8-C9-C10 -35°", "relative_energy_kj_per_mol": 3.26}
{"conformer": "5", "shape": "C1-C2-C4-C5 -62°; C2-C4-C5-O6 123°; C4-C5-C7-C8 -35°; C7-C8-C9-C10 -53°", "relative_energy_kj_per_mol": 3.99}

### C[C@H]([C@H]1Cc2ncnc(C(F)(F)F)c2S1)N1CCC[C@@H](C(=O)O)C1

{"conformer": "1", "shape": "C1-C2-C3-C4 67°; N8-C9-C10-F11 24°; C1-C2-N16-C17 -76°; C19-C20-C21-O22 116°; C20-C21-O23-H40 180°; C2 on N16 equatorial; C21 on C20 equatorial", "relative_energy_kj_per_mol": 0.00}
{"conformer": "2", "shape": "C1-C2-C3-C4 178°; N8-C9-C10-F11 40°; C1-C2-N16-C17 -91°; C19-C20-C21-O22 107°; C20-C21-O23-H40 179°; C2 on N16 equatorial; C21 on C20 equatorial", "relative_energy_kj_per_mol": 13.43}
{"conformer": "3", "shape": "C1-C2-C3-C4 57°; N8-C9-C10-F11 32°; C1-C2-N16-C17 78°; C19-C20-C21-O22 115°; C20-C21-O23-H40 179°; C2 on N16 equatorial; C21 on C20 equatorial", "relative_energy_kj_per_mol": 13.95}
{"conformer": "4", "shape": "C1-C2-C3-C4 -179°; N8-C9-C10-F11 157°; C1-C2-N16-C17 -88°; C19-C20-C21-O22 12°; C20-C21-O23-H40 -179°; C2 on N16 equatorial; C21 on C20 equatorial", "relative_energy_kj_per_mol": 14.03}
{"conformer": "5", "shape": "C1-C2-C3-C4 56°; N8-C9-C10-F11 40°; C1-C2-N16-C17 77°; C19-C20-C21-O22 -123°; C20-C21-O23-H40 179°; C2 on N16 equatorial; C21 on C20 equatorial", "relative_energy_kj_per_mol": 17.10}